## Calculated proton affinities (gas phase, 298.15 K, from a machine-learned potential, ±2 kJ/mol)

### CSC1(F)CNC2(C(=O)O)CCNC2(OC(F)(F)F)C1

ion formed,atom,proton affinity (kJ/mol)
CSC1(F)CNC2(C(=O)O)CC[NH2+]C2(OC(F)(F)F)C1,N,935
CSC1(F)C[NH2+]C2(C(=O)O)CCNC2(OC(F)(F)F)C1,N,918
CSC1(F)CNC2(C(O)=[OH+])CCNC2(OC(F)(F)F)C1,O,858
C[SH+]C1(F)CNC2(C(=O)O)CCNC2(OC(F)(F)F)C1,S,825

### CC(C)CC(=O)OCC#N

ion formed,atom,proton affinity (kJ/mol)
CC(C)CC(=[OH+])OCC#N,O,797

### CC(C)CCCC#N

ion formed,atom,proton affinity (kJ/mol)
CC(C)CCCC#[NH+],N,804

### CN=C(CC#N)OC

ion formed,atom,proton affinity (kJ/mol)
C[NH+]=C(CC#N)OC,N,921
CN=C(CC#[NH+])OC,N,798
CN=C(CC#N)[OH+]C,O,741